Enthalpies of isomers of C9H15BN4O4 (calculated, isolated molecules, 298.15 K, from a machine-learned potential, ±1.2 kJ/mol)

| isomer | enthalpy above the lowest of these (kJ/mol) |
| --- | --- |
| CC(C)(C)[C@@]1(C(=O)Nc2nnco2)N[C@@H]1B(O)O | 10.5 |
| CC(C)(C)[C@@]1(C(=O)Nc2nnco2)N[C@H]1B(O)O | 0.0 |